# Computed geometry and vibrations (isolated molecules, Å, at the energy minimum)

## C[C@](CSc1coc([Si](C)(C)C)c1)(c1nnno1)[C@@H](O)B(O)O, C12H20BN3O5SSi

43
C12H20BN3O5SSi
H -4.5606 1.3991 -3.1808
H 4.8087 -3.3501 1.9185
O 0.0343 2.0437 0.5854
O -1.6762 2.6440 -3.0545
H -3.7473 2.8276 -0.0225
C 3.3528 -0.4106 2.4754
O -4.1259 0.4780 -1.3620
C -0.8925 -1.5999 0.5338
C -2.5674 0.5495 0.9805
H -2.1726 -0.0256 -1.8464
H -1.9570 0.8296 1.8387
C 3.7392 -3.3575 1.7018
C -2.7563 0.8545 -1.5578
S -2.5809 -1.2544 0.8203
H 2.7799 -0.6914 3.3605
C -2.1585 1.4024 -0.2433
H 4.3976 -0.3171 2.7755
H 0.2188 -0.7528 2.3001
C 4.0853 -1.1855 -0.4232
C 0.2345 -1.2788 1.3598
H -4.1240 -0.3942 -0.9538
H 3.0090 0.5684 2.1397
H -3.6030 0.7886 1.2217
O -3.8793 1.9743 -3.5456
H -2.3663 3.1528 1.0369
H 5.1571 -1.1112 -0.2328
C -0.3877 -2.2533 -0.5453
N 1.3681 1.2218 -0.8817
B -2.7633 1.8782 -2.7822
H 3.7314 -0.2246 -0.7960
O 0.9528 -2.3656 -0.4483
C -2.6596 2.8262 0.0402
Si 3.1732 -1.6775 1.1212
H -2.2599 3.5315 -0.6857
H -1.8139 3.1946 -3.8290
H 3.2128 -3.6606 2.6073
C 1.3448 -1.7483 0.7227
H 3.5579 -4.1143 0.9377
H 3.9335 -1.9263 -1.2092
C -0.6656 1.4220 -0.3582
N 0.0899 0.9032 -1.2769
H -0.8489 -2.6647 -1.4249
N 1.3852 1.8743 0.1826

Harmonic vibrations (cm^-1): 18, 32, 47, 52, 57, 64, 75, 89, 91, 106, 114, 149, 158, 167, 172, 176, 185, 190, 194, 207, 238, 241, 255, 279, 293, 312, 322, 344, 347, 370, 378, 415, 430, 489, 509, 522, 547, 573, 614, 622, 641, 657, 685, 686, 696, 709, 709, 712, 731, 757, 773, 777, 778, 799, 802, 833, 866, 870, 871, 873, 925, 936, 964, 979, 988, 1020, 1036, 1059, 1067, 1081, 1091, 1110, 1145, 1155, 1177, 1199, 1210, 1243, 1247, 1289, 1291, 1297, 1299, 1316, 1346, 1356, 1381, 1411, 1425, 1440, 1456, 1456, 1461, 1461, 1463, 1468, 1471, 1480, 1505, 1508, 1516, 1574, 1592, 3027, 3028, 3030, 3032, 3044, 3060, 3109, 3110, 3112, 3116, 3117, 3118, 3126, 3126, 3137, 3244, 3277, 3768, 3795, 3848
Zero-point energy: 8.976 eV
Entropy at 298.15 K (vibrations below 60 cm^-1 counted as 60): 719.9 J/(mol K)
Rotational constants (GHz): 0.430, 0.146, 0.133

## C#C[C@]12CCCC[C@H]1C[C@H](C(F)F)C[C@H]2O, C13H18F2O

34
C13H18F2O
F 1.8811 -0.0688 -3.5444
H 1.9107 1.2543 -2.0695
C 0.1913 -0.9137 -1.3869
O -1.1276 2.6842 0.3930
H 1.7551 1.8458 3.6857
H -0.8864 -2.8050 0.4728
C 0.6552 0.9822 1.8987
H -0.7251 2.9519 1.2247
C -0.0712 0.4905 0.7188
C 0.9944 -1.8036 0.8420
H -1.9791 0.6183 1.7125
C 0.7940 -0.5578 -0.0252
C -0.8917 1.3543 -1.5387
C 1.2365 1.4535 2.8460
H -2.1304 -1.7934 2.3381
F 0.9467 1.9018 -3.6755
H -1.9862 -0.4163 0.3004
H -0.7563 -1.4350 -1.2491
H -0.6225 -0.0215 -3.1661
C -1.1701 -1.3657 2.0474
C 1.2187 0.8774 -2.8214
C -0.0698 0.3000 -2.2804
H -0.9838 2.2615 -2.1340
H 0.8577 -1.6123 -1.8946
C -0.2816 1.7180 -0.1993
H -0.1195 -3.2514 1.9794
H -0.6630 -1.0645 2.9672
H 0.7106 2.1567 -0.3642
H -1.9017 0.9768 -1.3767
C -1.4019 -0.1342 1.1778
H 1.7777 -0.1065 -0.1913
C -0.3242 -2.4064 1.3209
H 1.5939 -1.5290 1.7130
H 1.5687 -2.5421 0.2789

Harmonic vibrations (cm^-1): 59, 64, 101, 121, 138, 153, 182, 211, 252, 286, 310, 348, 362, 379, 387, 399, 407, 447, 477, 521, 528, 539, 558, 576, 632, 647, 655, 673, 716, 815, 848, 869, 874, 915, 925, 939, 970, 1008, 1020, 1028, 1060, 1068, 1082, 1103, 1114, 1120, 1132, 1142, 1169, 1190, 1200, 1214, 1234, 1266, 1274, 1304, 1305, 1318, 1341, 1344, 1358, 1364, 1367, 1381, 1385, 1390, 1396, 1407, 1408, 1453, 1460, 1486, 1490, 1497, 1502, 1509, 1514, 2155, 2985, 3016, 3031, 3035, 3036, 3049, 3055, 3060, 3070, 3075, 3081, 3088, 3100, 3102, 3110, 3116, 3457, 3799
Zero-point energy: 7.942 eV
Entropy at 298.15 K (vibrations below 60 cm^-1 counted as 60): 498.5 J/(mol K)
Rotational constants (GHz): 0.801, 0.403, 0.335

## C#C[C@]12CCCC[C@H]1C[C@H](C(F)F)C[C@@H]2O, C13H18F2O

34
C13H18F2O
H -1.8980 -0.7997 3.2553
H -0.3879 0.8034 2.1554
C -1.9273 -0.9298 -0.1944
H 0.5423 -0.5267 2.8247
H 1.4242 1.3587 1.0880
H 1.5901 2.1165 -3.3142
H 2.7950 1.4015 -1.0196
H -0.9092 1.7876 0.1055
H 1.9361 -0.0405 -1.5536
C 1.3444 -3.0167 0.4805
F -0.2961 2.7402 -3.2693
C 0.4395 -0.5084 0.6773
C -0.1930 -0.2688 2.0616
H -2.6264 -0.6420 -0.9818
C -0.5762 -0.2706 -0.4764
C 1.8569 0.8542 -0.9309
H -1.4670 1.4016 -1.5045
C -0.6612 1.2199 -0.7929
H -2.7053 0.4621 1.2673
C 0.6346 1.8283 -2.8750
C 1.6580 0.4542 0.5212
F 0.2685 0.6384 -3.4319
O 2.8329 -0.0483 1.1197
H -3.4461 -1.1270 1.3169
C -2.4962 -0.6085 1.1821
H 1.6981 -4.0149 0.3995
C -1.5022 -1.0155 2.2622
C 0.9152 -1.8924 0.5790
H -1.7997 -2.0133 -0.2665
C 0.6757 1.7300 -1.3717
H 0.8547 2.7493 -1.0224
H 2.9229 -0.9721 0.8616
H -0.1712 -0.7575 -1.3650
H -1.3266 -2.0935 2.2123

Harmonic vibrations (cm^-1): 52, 72, 95, 117, 136, 143, 171, 228, 249, 259, 295, 318, 328, 373, 383, 386, 411, 446, 473, 516, 536, 546, 561, 615, 638, 657, 663, 689, 706, 811, 854, 856, 885, 902, 927, 967, 978, 1002, 1024, 1040, 1050, 1066, 1085, 1100, 1122, 1131, 1137, 1158, 1178, 1184, 1186, 1211, 1239, 1249, 1282, 1296, 1305, 1313, 1324, 1355, 1359, 1372, 1374, 1387, 1387, 1403, 1404, 1415, 1417, 1431, 1446, 1486, 1490, 1497, 1505, 1509, 1510, 2155, 3021, 3024, 3027, 3032, 3036, 3046, 3048, 3056, 3063, 3073, 3079, 3084, 3088, 3089, 3097, 3102, 3457, 3769
Zero-point energy: 7.936 eV
Entropy at 298.15 K (vibrations below 60 cm^-1 counted as 60): 501.1 J/(mol K)
Rotational constants (GHz): 0.771, 0.407, 0.335

## CC(C)c1cc2cccc(C(C)(C)C)c2[nH]1, C15H21N

37
C15H21N
C 2.3537 2.0415 0.1632
C -2.7530 2.8166 0.2350
H -3.5089 0.7908 -1.3418
C 1.3620 -1.4273 -0.3083
H 3.4370 -0.7643 -0.2156
H -3.8268 2.6286 0.2102
C 0.7379 -3.6081 0.7285
N 0.1666 -0.7422 -0.2196
C -0.4967 1.6825 0.0971
H 3.4110 -3.2246 0.1475
H -2.5157 3.2794 1.1926
H 3.2330 -2.9646 -1.5898
H -0.5260 3.8009 0.3765
H -1.9816 -0.4140 1.1506
H -3.5404 0.4101 1.1325
H -2.5178 3.5241 -0.5600
H 1.3257 -3.4043 1.6237
C 0.0984 2.9274 0.2667
H 0.7639 -3.1513 -1.3628
C 2.7800 -3.4322 -0.7172
H 3.4256 2.1808 0.1903
H -0.7327 -1.1746 -0.2941
H -2.1360 1.6011 -2.1080
C 2.3869 -0.5314 -0.1846
H -1.9663 -0.0438 -1.5197
H -2.2245 1.0053 2.1529
C 0.4004 0.6058 -0.0395
C 1.3686 -2.9138 -0.4806
H -0.2795 -3.2631 0.9122
C -2.4612 0.5631 1.1853
C 1.8044 0.7664 -0.0110
H 2.7658 -4.5101 -0.8718
H 1.8844 4.1075 0.4384
C -2.4260 0.9204 -1.3078
C 1.4918 3.1097 0.3012
H 0.7050 -4.6866 0.5750
C -2.0089 1.4945 0.0526

Harmonic vibrations (cm^-1): 33, 68, 93, 106, 113, 194, 198, 216, 236, 240, 244, 274, 280, 316, 329, 342, 344, 375, 385, 402, 438, 458, 492, 540, 564, 588, 625, 628, 683, 707, 757, 780, 818, 822, 877, 900, 906, 933, 943, 951, 962, 972, 977, 993, 996, 1046, 1052, 1092, 1099, 1141, 1160, 1164, 1206, 1219, 1232, 1243, 1248, 1294, 1313, 1341, 1344, 1356, 1396, 1401, 1403, 1409, 1422, 1429, 1443, 1466, 1483, 1492, 1493, 1494, 1499, 1509, 1510, 1511, 1516, 1528, 1539, 1601, 1641, 1651, 3006, 3031, 3031, 3032, 3036, 3039, 3104, 3105, 3109, 3111, 3112, 3115, 3116, 3118, 3120, 3124, 3180, 3196, 3214, 3254, 3698
Zero-point energy: 8.886 eV
Entropy at 298.15 K (vibrations below 60 cm^-1 counted as 60): 521.7 J/(mol K)
Rotational constants (GHz): 0.857, 0.369, 0.281

## C=CO[C@H](C=C)[C@H]1CO1, C7H10O2

19
C7H10O2
H -0.8109 -1.2580 -0.3091
C -0.4583 -0.2900 0.0654
C 1.5201 -1.4936 0.5966
C 1.0434 1.1778 -1.2977
H -1.8532 -0.3866 1.7509
H -1.0699 2.3976 0.6084
C -1.7214 1.7144 1.1364
C -1.5415 0.2792 0.9540
C -0.1358 0.5956 -1.1015
H 2.2225 -1.6517 1.4022
H 1.2145 1.8058 -2.1594
O 0.6432 -0.5120 0.9345
H -0.9529 0.7471 -1.7951
O -2.6051 0.9581 0.2953
H 1.8621 1.0308 -0.6078
H -2.1698 2.0755 2.0518
H 2.3306 -2.9581 -0.6232
H 0.9104 -2.0339 -1.3687
C 1.5719 -2.1978 -0.5330

Harmonic vibrations (cm^-1): 58, 94, 98, 172, 196, 234, 280, 304, 430, 475, 573, 623, 699, 712, 831, 841, 890, 900, 951, 956, 986, 1005, 1019, 1035, 1083, 1118, 1139, 1164, 1185, 1238, 1288, 1314, 1351, 1365, 1375, 1443, 1448, 1455, 1532, 1679, 1698, 3009, 3124, 3144, 3156, 3179, 3182, 3207, 3222, 3250, 3274
Zero-point energy: 4.277 eV
Entropy at 298.15 K (vibrations below 60 cm^-1 counted as 60): 397.9 J/(mol K)
Rotational constants (GHz): 2.978, 1.129, 0.964

## C=C[C@]12NCO[C@H]1C[C@H](C#N)[C@@H](OC)CO2, C11H16N2O3

32
C11H16N2O3
H -0.9163 2.3497 -2.3067
H -1.0650 1.3152 1.7226
C -0.7036 0.5222 -1.3699
O 1.6386 0.7444 -1.4493
C 0.2632 -0.3541 1.6565
H 0.6235 0.3479 4.8286
H 1.6417 2.7501 -1.7442
C -0.4192 0.8301 0.9914
C -1.7530 0.0293 -2.3259
H 0.6320 -0.6343 -2.5914
C 1.8862 -2.1529 1.4845
C 0.8990 -1.3979 -0.6171
H 1.6847 -2.0160 -1.0498
O -1.2484 0.4039 -0.0748
N 2.2682 -3.1076 2.0138
C 1.0999 1.8725 -2.0893
C 1.3543 -0.9767 0.7875
H -0.8718 0.4784 3.8839
C 0.0709 -0.0645 3.9900
H -0.4919 -1.1179 1.8766
O 0.8897 0.0797 2.8463
H -3.6659 -0.7227 -2.7397
C -2.9653 -0.3987 -1.9840
H -0.1431 -1.1186 4.1813
C 0.6280 -0.2476 -1.5643
H -1.4558 0.0532 -3.3691
H 2.1618 -0.2481 0.6976
N -0.2945 1.8897 -1.6595
H 1.2054 1.7750 -3.1789
H -3.2720 -0.4286 -0.9500
H 0.3176 1.5599 0.6564
H 0.0010 -2.0149 -0.5533

Harmonic vibrations (cm^-1): 49, 62, 68, 91, 121, 132, 163, 187, 208, 235, 252, 264, 277, 300, 361, 381, 420, 436, 458, 500, 511, 550, 578, 605, 662, 669, 692, 743, 819, 868, 897, 954, 964, 989, 999, 1018, 1032, 1039, 1075, 1090, 1100, 1131, 1133, 1143, 1148, 1159, 1168, 1182, 1189, 1207, 1231, 1239, 1267, 1281, 1318, 1323, 1340, 1349, 1367, 1383, 1387, 1404, 1413, 1425, 1443, 1463, 1482, 1484, 1502, 1513, 1515, 1554, 1693, 2291, 2957, 2986, 3005, 3011, 3059, 3062, 3071, 3079, 3106, 3108, 3117, 3147, 3147, 3166, 3261, 3581
Zero-point energy: 7.303 eV
Entropy at 298.15 K (vibrations below 60 cm^-1 counted as 60): 514.9 J/(mol K)
Rotational constants (GHz): 0.828, 0.386, 0.358